## Electron affinities of radicals, computed (isolated molecules, 298.15 K, machine-learned potential, ±2 kJ/mol)

{"radical": "CCOC1[N]C(CCCl)CCC1C(C)(C)C", "anion": "CCOC1[N-]C(CCCl)CCC1C(C)(C)C", "electron_affinity_kj_per_mol": 154}
{"radical": "CCOC1[N]C(OC)C1(N)S", "anion": "CCOC1[N-]C(OC)C1(N)S", "electron_affinity_kj_per_mol": 197}
{"radical": "CCOC1NC(OC)C1(N)[S]", "anion": "CCOC1NC(OC)C1(N)[S-]", "electron_affinity_kj_per_mol": 243}